Computed conformers (isolated molecules, atoms numbered as in the SMILES, hydrogens last, from a machine-learned potential, ±0.4 kJ/mol)

**OC(O)(Cc1ccccc1)Cc1ccc(F)cc1**

| conformer | shape | energy above the lowest (kJ/mol) |
| --- | --- | --- |
| 1 | H19-O1-C2-O3 -62°; O1-C2-O3-H20 -61°; O1-C2-C4-C5 -54°; C2-C4-C5-C6 94°; O1-C2-C11-C12 67° | 0.0 |
| 2 | H19-O1-C2-O3 -71°; O1-C2-O3-H20 -48°; O1-C2-C4-C5 -52°; C2-C4-C5-C6 -83°; O1-C2-C11-C12 -66° | 3.2 |
| 3 | H19-O1-C2-O3 44°; O1-C2-O3-H20 69°; O1-C2-C4-C5 -69°; C2-C4-C5-C6 -95°; O1-C2-C11-C12 -66° | 5.6 |
| 4 | H19-O1-C2-O3 60°; O1-C2-O3-H20 61°; O1-C2-C4-C5 71°; C2-C4-C5-C6 -60°; O1-C2-C11-C12 -172° | 7.5 |

**OC(O)(Cc1ccco1)c1cccs1**

| conformer | shape | energy above the lowest (kJ/mol) |
| --- | --- | --- |
| 1 | H15-O1-C2-O3 57°; O1-C2-O3-H16 74°; O1-C2-C4-C5 -58°; C2-C4-C5-C6 117°; O1-C2-C10-C11 -33° | 0.0 |
| 2 | H15-O1-C2-O3 57°; O1-C2-O3-H16 73°; O1-C2-C4-C5 -57°; C2-C4-C5-C6 116°; O1-C2-C10-C11 147° | 0.8 |
| 3 | H15-O1-C2-O3 59°; O1-C2-O3-H16 69°; O1-C2-C4-C5 -69°; C2-C4-C5-C6 45°; O1-C2-C10-C11 145° | 3.7 |
| 4 | H15-O1-C2-O3 61°; O1-C2-O3-H16 76°; O1-C2-C4-C5 -175°; C2-C4-C5-C6 -92°; O1-C2-C10-C11 146° | 3.8 |
| 5 | H15-O1-C2-O3 67°; O1-C2-O3-H16 61°; O1-C2-C4-C5 68°; C2-C4-C5-C6 -77°; O1-C2-C10-C11 -35° | 5.0 |